Conformers of OB(O)CN1[C@@H]2OCN[C@]2(B(O)O)C[C@@H]2CCC[C@@]21[C@@H](O)Br, calculated (gas phase, atoms numbered as in the SMILES, hydrogens last, ±0.4 kJ/mol)

| conformer | shape | relative energy (kJ/mol) |
| --- | --- | --- |
| 1 | H23-O1-B2-O3 -178°; O1-B2-O3-H24 180°; O1-B2-C4-N5 -147°; B2-C4-N5-C6 73°; N9-C10-B11-O12 -18°; hydrogen bond O12-H···N9 2.18 Å | 0.0 |
| 2 | H23-O1-B2-O3 174°; O1-B2-O3-H24 -3°; O1-B2-C4-N5 -23°; B2-C4-N5-C6 -76°; N9-C10-B11-O12 86°; C4 on N5 equatorial; O7 on C6 axial; N9 on C10 equatorial; B11 on C10 axial; C16 on C15 equatorial; C18 on C19 axial; C20 on C19 equatorial | 9.6 |
| 3 | H23-O1-B2-O3 -1°; O1-B2-O3-H24 178°; O1-B2-C4-N5 161°; B2-C4-N5-C6 -80°; N9-C10-B11-O12 58°; C4 on N5 equatorial; O7 on C6 axial; N9 on C10 equatorial; B11 on C10 axial; C16 on C15 equatorial; C18 on C19 axial; C20 on C19 equatorial | 15.6 |
| 4 | H23-O1-B2-O3 6°; O1-B2-O3-H24 -5°; O1-B2-C4-N5 67°; B2-C4-N5-C6 -109°; N9-C10-B11-O12 51°; C4 on N5 equatorial; O7 on C6 axial; N9 on C10 equatorial; B11 on C10 axial; C16 on C15 equatorial; C18 on C19 axial; C20 on C19 equatorial | 47.3 |
| 5 | H23-O1-B2-O3 -1°; O1-B2-O3-H24 -3°; O1-B2-C4-N5 120°; B2-C4-N5-C6 156°; N9-C10-B11-O12 59° | 72.0 |